Calculated positions (Å), relaxed molecules. Atoms in no particular order

19
C7H7N3O2
H -1.958 -0.971 -1.389
N -3.150 1.167 -0.372
C -1.048 1.379 0.884
O -3.798 0.530 -1.190
N 3.009 -1.211 0.214
N 2.758 -1.476 -1.110
H -1.462 2.254 1.361
O -3.542 2.173 0.199
H 0.822 1.432 1.917
C -0.048 -0.898 -0.387
H 0.323 -1.798 -0.853
C 2.097 -0.664 0.932
H 2.384 -0.489 1.961
C -1.327 -0.452 -0.685
H 2.136 -0.816 -1.565
C 0.222 0.914 1.182
C -1.801 0.686 -0.051
H 3.638 -1.544 -1.593
C 0.747 -0.216 0.543

SMILES: N/N=C\c1ccc([N+](=O)[O-])cc1

---

22
C9H7NO4S
C -2.989 0.207 0.711
C 0.285 -0.154 0.823
S -4.138 0.016 -0.629
C 0.059 0.603 -0.328
O -2.848 -0.605 1.588
H -1.710 1.650 1.590
O 4.361 -1.678 -0.921
H -4.546 -1.187 -0.208
C 2.344 -0.908 -0.110
H 1.638 -1.517 1.813
C 1.439 -0.921 0.937
C -2.188 1.497 0.625
N 3.571 -1.714 0.010
C 2.145 -0.169 -1.267
C 0.990 0.588 -1.369
O -1.352 2.073 -1.520
H -0.435 -0.170 1.627
C -1.164 1.444 -0.502
O 3.721 -2.364 1.032
H 0.790 1.179 -2.252
H 2.882 -0.195 -2.053
H -2.853 2.327 0.401

SMILES: O=C(S)CC(=O)c1ccc([N+](=O)[O-])cc1

---

16
C6H6FN3
C 0.510 0.071 -0.349
H -2.511 0.870 0.122
C -0.630 0.684 -0.823
H 1.306 -0.531 2.689
C 0.966 -1.202 1.899
F -1.736 2.477 -1.862
N -1.580 0.495 0.119
H -1.456 0.732 -2.798
H 1.467 -0.002 -0.835
N -1.136 -0.186 1.188
C 2.143 -1.806 1.278
N 3.076 -2.262 0.770
C 0.131 -0.457 0.901
H 0.001 1.722 -2.564
H 0.370 -1.981 2.370
C -0.921 1.377 -2.103

SMILES: N#CCc1cc(CF)[nH]n1

---

13
C5H6OS
H -1.149 1.210 2.120
H 0.562 1.087 -1.431
C 1.501 -1.728 0.686
C -0.863 0.928 1.114
C -0.435 -0.281 0.865
C -0.477 1.387 -1.542
O 2.005 -2.797 0.430
S -1.058 2.215 -0.059
H 2.109 -0.861 0.994
H -0.584 -2.310 0.327
H -1.093 0.518 -1.760
H -0.564 2.111 -2.348
C 0.049 -1.477 0.605

SMILES: CSC=C=CC=O